Conformers of CC(=O)N(C(C)C)[C@H]1CCCCN1, computed (isolated molecules, atoms numbered as in the SMILES, hydrogens last, ±0.4 kJ/mol)

| conformer | shape | ΔE (kJ/mol) |
| --- | --- | --- |
| 1 | C1-C2-N4-C5 -8°; C2-N4-C5-C6 -109°; C2-N4-C8-C9 -69°; N4 on C8 equatorial; hydrogen bond N13-H···O3 2.15 Å | 0.0 |
| 2 | C1-C2-N4-C5 179°; C2-N4-C5-C6 -123°; C2-N4-C8-C9 -59°; N4 on C8 equatorial | 6.6 |
| 3 | C1-C2-N4-C5 -172°; C2-N4-C5-C6 57°; C2-N4-C8-C9 130°; N4 on C8 equatorial | 10.6 |
| 4 | C1-C2-N4-C5 -176°; C2-N4-C5-C6 -90°; C2-N4-C8-C9 128°; N4 on C8 equatorial | 13.4 |
| 5 | C1-C2-N4-C5 -173°; C2-N4-C5-C6 -104°; C2-N4-C8-C9 142°; N4 on C8 equatorial | 17.1 |